## Conformers, computed (gas phase, atoms numbered as in the SMILES, hydrogens last, ±0.4 kJ/mol)

### CCc1ccnc(C#N)c1

conformer: shape, energy above the lowest (kJ/mol)
1: C1-C2-C3-C4 -90°, 0.0
2: C1-C2-C3-C4 -1°, 2.2

### 2-trifluoromethoxythiophene, FC(F)(F)Oc1cccs1

1: F1-C2-O5-C6 180°; C2-O5-C6-C7 0°, 0.0
2: F1-C2-O5-C6 -61°; C2-O5-C6-C7 -179°, 4.4

### CC(C)(C)/C=C/c1cccc(-c2ccco2)c1

1: C1-C2-C5-C6 -120°; C5-C6-C7-C8 -166°; C10-C11-C12-C13 2°, 0.0
2: C1-C2-C5-C6 -121°; C5-C6-C7-C8 -15°; C10-C11-C12-C13 177°, 0.3
3: C1-C2-C5-C6 -121°; C5-C6-C7-C8 -18°; C10-C11-C12-C13 4°, 0.4
4: C1-C2-C5-C6 0°; C5-C6-C7-C8 -159°; C10-C11-C12-C13 180°, 0.5